## Bonds broken and formed, computed (gas phase, 298.15 K, bond dissociation enthalpies in kJ/mol, machine-learned potential, ±2 kJ/mol)

CCCOCC + BrBr -> CCCOCBr + CBr: ΔH -27.0 kJ/mol
  broken: C-C in CCCOCC 364.7, Br-Br in BrBr 192.5
  formed: C-Br in CCCOCBr 290.7, C-Br in CBr 293.5

CCCOCC#N + CCl -> C + N#CCOCCCCl: ΔH -18.3 kJ/mol
  broken: H-C in CCCOCC#N 425.5, C-Cl in CCl 349.7
  formed: H-C in C 438.0, C-Cl in N#CCOCCCCl 355.5